**Vibrations (computed, gas phase, harmonic)**

C=C[C@]1(NS(=O)(=O)[C@H]2N[C@@H](F)N[C@H](Br)[C@@]2(/C=C/O)OC)CCSS1, C12H19BrFN3O4S3:

Harmonic vibrations (cm^-1): 20, 26, 41, 55, 67, 78, 90, 100, 114, 120, 125, 146, 152, 167, 175, 200, 203, 215, 221, 228, 239, 255, 267, 287, 302, 321, 347, 353, 381, 397, 416, 431, 462, 485, 489, 502, 510, 519, 527, 546, 568, 577, 615, 651, 674, 684, 686, 715, 733, 764, 769, 805, 818, 844, 892, 913, 923, 952, 966, 981, 982, 986, 1008, 1025, 1030, 1043, 1065, 1105, 1116, 1130, 1144, 1168, 1177, 1182, 1187, 1194, 1200, 1237, 1239, 1248, 1266, 1286, 1296, 1313, 1317, 1325, 1335, 1360, 1361, 1376, 1389, 1401, 1438, 1441, 1466, 1477, 1480, 1490, 1500, 1506, 1515, 1540, 1689, 1718, 3046, 3066, 3073, 3077, 3114, 3122, 3129, 3133, 3140, 3145, 3151, 3157, 3178, 3211, 3248, 3562, 3566, 3570, 3818
Zero-point energy: 863.5 kJ/mol
Entropy at 298.15 K (vibrations below 60 cm^-1 counted as 60): 712.4 J/(mol K)
Rotational constants (GHz): 0.277, 0.115, 0.102

C=C[C@]1(NS(=O)(=O)[C@H]2N[C@@H](F)N[C@@H](Br)[C@]2(/C=C\O)OC)CCSS1, C12H19BrFN3O4S3:

Harmonic vibrations (cm^-1): 9, 25, 28, 45, 55, 65, 88, 98, 108, 115, 125, 141, 153, 168, 184, 188, 210, 216, 219, 233, 251, 257, 272, 284, 295, 313, 357, 369, 396, 407, 429, 436, 477, 506, 513, 536, 558, 560, 567, 599, 606, 630, 638, 654, 665, 692, 696, 726, 748, 778, 787, 796, 832, 845, 882, 905, 943, 962, 975, 982, 1007, 1008, 1030, 1042, 1060, 1095, 1108, 1116, 1128, 1137, 1145, 1151, 1163, 1176, 1180, 1190, 1199, 1203, 1221, 1238, 1248, 1268, 1284, 1288, 1297, 1332, 1349, 1349, 1376, 1397, 1404, 1435, 1443, 1454, 1461, 1466, 1485, 1486, 1497, 1500, 1504, 1523, 1683, 1707, 3034, 3043, 3062, 3069, 3079, 3087, 3112, 3126, 3144, 3151, 3156, 3185, 3188, 3204, 3249, 3430, 3485, 3505, 3681
Zero-point energy: 863.8 kJ/mol
Entropy at 298.15 K (vibrations below 60 cm^-1 counted as 60): 710.7 J/(mol K)
Rotational constants (GHz): 0.288, 0.110, 0.100

Sc1c[nH]c(C#CO[C@]23CCC[C@@H]2[C@H]2CCN[C@H]2CN3)c1, C16H21N3OS:

Harmonic vibrations (cm^-1): 13, 20, 32, 64, 75, 85, 92, 123, 150, 157, 169, 207, 226, 242, 253, 303, 352, 363, 386, 400, 425, 438, 445, 484, 500, 519, 529, 568, 615, 623, 628, 663, 670, 672, 709, 727, 771, 778, 791, 824, 828, 836, 845, 894, 912, 924, 943, 947, 955, 962, 966, 976, 1016, 1024, 1029, 1051, 1072, 1083, 1105, 1125, 1133, 1136, 1165, 1180, 1184, 1197, 1207, 1225, 1241, 1253, 1261, 1272, 1273, 1296, 1302, 1314, 1326, 1331, 1338, 1348, 1353, 1358, 1374, 1386, 1399, 1415, 1435, 1448, 1476, 1490, 1497, 1499, 1507, 1512, 1517, 1519, 1530, 1609, 2316, 2681, 3013, 3020, 3027, 3048, 3056, 3063, 3066, 3077, 3078, 3083, 3098, 3104, 3108, 3114, 3130, 3264, 3274, 3527, 3533, 3677
Zero-point energy: 928.6 kJ/mol
Entropy at 298.15 K (vibrations below 60 cm^-1 counted as 60): 600.0 J/(mol K)
Rotational constants (GHz): 0.757, 0.109, 0.101